**Enthalpies of isomers, computed (isolated molecules, 298.15 K)**

C9H9NO4 (±0.6 kcal/mol)

isomer: ΔH relative to the lowest isomer listed (kcal/mol)
COC(=O)c1ccnc(C(=O)OC)c1: 0.0
CC(=O)c1cccc(OC[N+](=O)[O-])c1: 73.3
O=C(O)Cc1cccc(C[N+](=O)[O-])c1: 49.1

C10H14N2O2S (±0.2 kcal/mol)

C[C@H]1N[C@H]2[C@H](S1)[C@@H](C#N)CC[C@H]2C(=O)O: 0.8
C[C@H]1N[C@H]2[C@H](S1)[C@H](C#N)CC[C@H]2C(=O)O: 0.3
C[C@H]1N[C@H]2[C@H](S1)[C@H](C#N)CC[C@@H]2C(=O)O: 1.1
C[C@H]1N[C@@H]2[C@H](S1)[C@@H](C#N)CC[C@H]2C(=O)O: 0.0

C4H9ClO2 (±0.3 kcal/mol)

COC[C@H](O)CCl: 1.7
COC(C)(Cl)OC: 0.0

C13H14N4O3S2 (±0.9 kcal/mol)

O=C(NC1(S(=O)(=O)c2nncs2)CCCC1)c1ccccn1: 6.4
CC(C)(OC(=O)c1nnns1)[C@H](Sc1ccccc1)C(N)=O: 0.0